**Computed electron affinities of radicals (gas phase, 298.15 K, ±0.02 eV)**

radical: anion, electron affinity (eV)
[CH2]C(=O)C(=O)CCCl: [CH2-]C(=O)C(=O)CCCl, 2.580
[CH2]C(=O)C(=O)CCF: [CH2-]C(=O)C(=O)CCF, 2.525
CC(=O)C(=O)[CH]CF: CC(=O)C(=O)[CH-]CF, 2.614
[CH2]C(=O)C(=O)CCO: [CH2-]C(=O)C(=O)CCO, 2.805
CC(=O)C(=O)[CH]CO: CC(=O)C(=O)[CH-]CO, 2.629
COC[CH]C(=O)C(C)=O: COC[CH-]C(=O)C(C)=O, 2.472
[CH2]C(=O)C(=O)CCOC: [CH2-]C(=O)C(=O)CCOC, 2.400
CS[CH]C(=O)C(C)=O: CS[CH-]C(=O)C(C)=O, 2.182
[CH2]C(=O)C(=O)CSC: [CH2-]C(=O)C(=O)CSC, 2.464
NC[CH]C(=O)C(=O)CF: NC[CH-]C(=O)C(=O)CF, 2.718
NCCC(=O)C(=O)[CH]F: NCCC(=O)C(=O)[CH-]F, 2.419
O=C[CH]C(=O)C(=O)CO: O=C[CH-]C(=O)C(=O)CO, 3.687
O=CCC(=O)C(=O)[CH]O: O=CCC(=O)C(=O)[CH-]O, 2.393
[O]CC(=O)C(=O)CC=O: O=CCC(=O)C(=O)C[O-], 3.093
[C]#CCC(=O)C(=O)O: [C-]#CCC(=O)C(=O)O, 3.499
C#C[CH]C(=O)C(=O)O: C#C[CH-]C(=O)C(=O)O, 3.068
C=C(C)[CH]C(=O)C(=O)O: C=C(C)[CH-]C(=O)C(=O)O, 2.764
CC#C[CH]C(=O)C(=O)O: CC#C[CH-]C(=O)C(=O)O, 2.846
CP(C)[CH]C(=O)C(=O)O: CP(C)[CH-]C(=O)C(=O)O, 2.800
N#C[CH]C(=O)C(=O)O: N#C[CH-]C(=O)C(=O)O, 3.805